Computed geometry (isolated molecules, Å, at the energy minimum):

13
C4H6N2S
H -1.595 -0.645 0.711
C 0.231 0.395 0.536
H 0.307 2.461 -0.218
H -1.582 0.587 -0.540
N 2.048 0.216 1.824
C 0.723 1.663 0.372
C -0.641 -1.274 -1.114
C -0.990 -0.205 -0.082
H -1.544 -1.714 -1.534
H -0.057 -0.847 -1.929
N 1.010 -0.378 1.357
S 2.142 1.804 1.270
H -0.053 -2.064 -0.654
SMILES: CCc1csnn1